Calculated tautomeric equilibria (gas phase, 298.15 K, machine-learned potential, ±0.3 kcal/mol):

tautomer A	tautomer B	ΔH (A to B) (kcal/mol)	ΔG (A to B) (kcal/mol)
CSc1nc(S)co1	CSC1=NC(=S)CO1	0.2	0.8
Cc1coc(C(C)C)n1	CC1=COC(=C(C)C)N1	24.5	23.8
Cc1coc(C)n1	C=C1NC(C)=CO1	25.6	26.1
Cc1coc(O)n1	Cc1coc(=O)[nH]1	-9.6	-9.7
Cc1nc(Br)co1	C=C1NC(Br)=CO1	26.8	27.1
Cc1nc(C#N)co1	C=C1NC(C#N)=CO1	26.2	26.5